**Isomers (computed, isolated molecules, 298.15 K, ±0.9 kJ/mol)**

**C9H11N**

isomer: relative enthalpy (kJ/mol)
C/C(N)=C/c1ccccc1: 0
C/C(N)=C\c1ccccc1: 10

**C11H22N2**

C1CC[C@@H]2CCNCCC[C@@H]2NC1: 0
C1CC[C@@H]2CCNCCC[C@H]2NC1: 8